# Reaction thermochemistry (computed, gas phase, 298.15 K, machine-learned potential, ±0.6 kcal/mol)

reaction	reaction enthalpy (kcal/mol)	ΔG (kcal/mol)	log10 K
O=CC1CCN(C2CC2)CC1 + NO ⇌ ON=CC1CCN(C2CC2)CC1 + O	-12.8	-11.2	8.2
O=CC1CCN(C2CC2)CC1 + CO ⇌ COC(O)C1CCN(C2CC2)CC1	-12.2	0.7	-0.5
O=CC1CCN(C2CC2)CC1 + ClCl ⇌ O=CC1CCN(C2CC2Cl)CC1 + Cl	-28.2	-27.8	20.4
O=CC1CCN(C2CC2)CC1 + ClCl ⇌ O=CC1CCN(C2CC2)CC1Cl + Cl	-30.3	-29.9	21.9
O=CC1CCN(C2CC2)CC1 + C ⇌ C=O + CC1CCN(C2CC2)CC1	9.9	9.0	-6.6
O=CC1CCN(C2CC2)CC1 + [H][H] ⇌ OCC1CCN(C2CC2)CC1	-16.9	-8.1	6.0
O=CC1CCN(C2CC2)CC1 + C#N ⇌ N#CC(O)C1CCN(C2CC2)CC1	-13.9	-2.8	2.0
O=CC1CCN(C=O)CC1 + O ⇌ O=CN1CCC(C(O)O)CC1	-7.8	3.8	-2.8
O=CC1CCN(C=O)CC1 + C ⇌ C=O + CC1CCN(C=O)CC1	9.3	8.3	-6.1
O=CC1CCN(C=O)CC1 + ClCl ⇌ O=CC1CCN(C=O)CC1Cl + Cl	-30.0	-29.1	21.3
O=CC1CCN(C=O)CC1 + CO ⇌ COC(O)C1CCN(C=O)CC1	-11.3	2.0	-1.4
O=CC1CCN(C=O)CC1 + [H][H] ⇌ O=CN1CCC(CO)CC1	-17.7	-9.0	6.6
O=CC1CCN(C=O)CC1 + OO ⇌ O=CN1CCC(C(=O)O)CC1 + O	-88.5	-87.0	63.8
O=CC1CCN(C=O)CC1 + NO ⇌ O=CN1CCC(C=NO)CC1 + O	-13.2	-11.8	8.7
O=CC1CCN(C=O)CC1 + C#N ⇌ N#CC(O)C1CCN(C=O)CC1	-13.9	-2.7	2.0
O=CC1CCN(CO)CC1 + O ⇌ OCN1CCC(C(O)O)CC1	-7.5	4.1	-3.0
O=CC1CCN(CO)CC1 ⇌ O=CC1CCN(C=O)CC1 + [H][H]	1.6	-7.0	5.1
O=CC1CCN(CO)CC1 + [H][H] ⇌ OCC1CCN(CO)CC1	-17.1	-8.4	6.1
O=CC1CCN(CO)CC1 + CO ⇌ COC(O)C1CCN(CO)CC1	-11.6	1.4	-1.0
O=CC1CCN(CO)CC1 + C ⇌ C=O + CC1CCN(CO)CC1	9.9	9.0	-6.6
O=CC1CCN(CO)CC1 + NO ⇌ OCN1CCC(C=NO)CC1 + O	-13.1	-11.7	8.6
O=CC1CCN(CO)CC1 + ClCl ⇌ O=CC1CCN(C(O)Cl)CC1 + Cl	-36.6	-36.0	26.4
O=CC1CCN(CO)CC1 + ClCl ⇌ O=CC1CCN(CO)CC1Cl + Cl	-29.8	-29.3	21.4
O=CC1CCN(Cl)CC1 + ClCl ⇌ O=CC1CCN(Cl)CC1Cl + Cl	-29.2	-28.7	21.0
O=CC1CCN(Cl)CC1 + ClCl ⇌ O=CC1CCN(Cl)C(Cl)C1 + Cl	-28.5	-27.6	20.2
O=CC1CCN(Cl)CC1 + CN ⇌ CN=CC1CCN(Cl)CC1 + O	-5.5	-4.0	3.0
O=CC1CCN(Cl)CC1 + C ⇌ C=O + CC1CCN(Cl)CC1	10.7	9.9	-7.3
O=CC1CCN(Cl)CC1 + NO ⇌ ON=CC1CCN(Cl)CC1 + O	-13.4	-12.0	8.8
O=CC1CCN(Cl)CC1 + C#N ⇌ N#CC(O)C1CCN(Cl)CC1	-13.3	-2.2	1.6
O=CC1CCN(Cl)CC1 + [H][H] ⇌ OCC1CCN(Cl)CC1	-16.3	-7.4	5.4
O=CC1CCN(Cl)CC1 + CO ⇌ COC(O)C1CCN(Cl)CC1	-9.2	3.7	-2.7